## Reaction energies, computed (gas phase, 298.15 K, ±0.03 eV)

| reaction | type | ΔH (eV) | ΔG (eV) |
| --- | --- | --- | --- |
| CC#CCC(=O)OC + chlorine (ClCl) ⇌ CC#CC(Cl)C(=O)OC + hydrogen chloride (Cl) | chlorination of a saturated carbon | -1.003 | -0.987 |
| CC#CCC(=O)OC + chlorine (ClCl) ⇌ COC(=O)CC#CCCl + hydrogen chloride (Cl) | chlorination of a saturated carbon | -1.044 | -1.005 |
| CC#CCC(=O)OCCO + water (O) ⇌ CC#CCC(=O)O + ethylene glycol (OCCO) | hydrolysis of the C(=O)-O bond | 0.174 | 0.101 |
| CC#CCC(=O)OCCO + chlorine (ClCl) ⇌ CC#CCC(=O)OC(Cl)CO + hydrogen chloride (Cl) | chlorination of a saturated carbon | -1.286 | -1.250 |
| CC#CCOC(=O)COC + hydrogen ([H][H]) ⇌ CC=CCOC(=O)COC | hydrogenation of the C#C bond to C=C | -1.783 | -1.370 |
| CC#CCOC(=O)COC + chlorine (ClCl) ⇌ COCC(=O)OCC#CCCl + hydrogen chloride (Cl) | chlorination of a saturated carbon | -1.033 | -0.987 |
| CC#CCOC(=O)C[SiH3] + methane (C) ⇌ CC#CCOC(C)=O + C[SiH3] | exchange of groups with methane | 0.054 | -0.033 |
| CC#CCOC(=O)C[SiH3] + chlorine (ClCl) ⇌ CC#CC(Cl)OC(=O)C[SiH3] + hydrogen chloride (Cl) | chlorination of a saturated carbon | -1.195 | -1.171 |